**Conformers, computed (gas phase, atoms numbered as in the SMILES, hydrogens last, from a machine-learned potential, ±0.1 kcal/mol)**

**C=CO[C@H](/C=C/CC(=O)O)c1ccc(Cl)cc1**

conformer,shape,relative energy (kcal/mol)
1,C1-C2-O3-C4 -3°; C2-O3-C4-C5 -162°; O3-C4-C5-C6 -127°; C5-C6-C7-C8 -124°; C6-C7-C8-O9 -9°,0.00
2,C1-C2-O3-C4 -3°; C2-O3-C4-C5 -162°; O3-C4-C5-C6 -130°; C5-C6-C7-C8 116°; C6-C7-C8-O9 -124°,0.25
3,C1-C2-O3-C4 7°; C2-O3-C4-C5 -80°; O3-C4-C5-C6 -12°; C5-C6-C7-C8 115°; C6-C7-C8-O9 -4°,0.50
4,C1-C2-O3-C4 0°; C2-O3-C4-C5 -77°; O3-C4-C5-C6 131°; C5-C6-C7-C8 -115°; C6-C7-C8-O9 122°,1.20
5,C1-C2-O3-C4 9°; C2-O3-C4-C5 -82°; O3-C4-C5-C6 -1°; C5-C6-C7-C8 -122°; C6-C7-C8-O9 -1°,1.29

**C=CO[C@H](/C=C\CC(C)=O)C(=C)C**

conformer,shape,relative energy (kcal/mol)
1,C1-C2-O3-C4 3°; C2-O3-C4-C5 -74°; O3-C4-C5-C6 160°; C5-C6-C7-C8 114°; C6-C7-C8-C9 -171°,0.00
2,C1-C2-O3-C4 -7°; C2-O3-C4-C5 -160°; O3-C4-C5-C6 54°; C5-C6-C7-C8 -86°; C6-C7-C8-C9 -29°,0.34
3,C1-C2-O3-C4 5°; C2-O3-C4-C5 -74°; O3-C4-C5-C6 -27°; C5-C6-C7-C8 -132°; C6-C7-C8-C9 173°,0.47
4,C1-C2-O3-C4 -2°; C2-O3-C4-C5 -165°; O3-C4-C5-C6 -21°; C5-C6-C7-C8 -157°; C6-C7-C8-C9 174°,0.88
5,C1-C2-O3-C4 169°; C2-O3-C4-C5 -68°; O3-C4-C5-C6 132°; C5-C6-C7-C8 74°; C6-C7-C8-C9 47°,1.30

**C=CO[C@H](/C=C/CC(C)=O)OC(C)=O**

conformer,shape,relative energy (kcal/mol)
1,C1-C2-O3-C4 -166°; C2-O3-C4-C5 -166°; O3-C4-C5-C6 129°; C5-C6-C7-C8 -125°; C6-C7-C8-C9 172°,0.00
2,C1-C2-O3-C4 -167°; C2-O3-C4-C5 -164°; O3-C4-C5-C6 125°; C5-C6-C7-C8 129°; C6-C7-C8-C9 -168°,0.10
3,C1-C2-O3-C4 0°; C2-O3-C4-C5 -165°; O3-C4-C5-C6 6°; C5-C6-C7-C8 -115°; C6-C7-C8-C9 85°,0.19
4,C1-C2-O3-C4 -168°; C2-O3-C4-C5 -161°; O3-C4-C5-C6 -129°; C5-C6-C7-C8 -114°; C6-C7-C8-C9 85°,0.37
5,C1-C2-O3-C4 -166°; C2-O3-C4-C5 -163°; O3-C4-C5-C6 -133°; C5-C6-C7-C8 -134°; C6-C7-C8-C9 166°,0.54

**C=CO[C@H](/C=C\CC(C)=O)OC(C)=O**

conformer,shape,relative energy (kcal/mol)
1,C1-C2-O3-C4 -1°; C2-O3-C4-C5 -166°; O3-C4-C5-C6 153°; C5-C6-C7-C8 93°; C6-C7-C8-C9 -179°,0.00
2,C1-C2-O3-C4 -171°; C2-O3-C4-C5 -171°; O3-C4-C5-C6 154°; C5-C6-C7-C8 91°; C6-C7-C8-C9 -179°,1.22
3,C1-C2-O3-C4 -170°; C2-O3-C4-C5 -170°; O3-C4-C5-C6 143°; C5-C6-C7-C8 108°; C6-C7-C8-C9 -168°,1.53
4,C1-C2-O3-C4 -165°; C2-O3-C4-C5 -168°; O3-C4-C5-C6 149°; C5-C6-C7-C8 113°; C6-C7-C8-C9 -80°,2.35
5,C1-C2-O3-C4 -160°; C2-O3-C4-C5 -160°; O3-C4-C5-C6 124°; C5-C6-C7-C8 -74°; C6-C7-C8-C9 -79°,2.81